**Computed conformers of CC(C)CS(=O)(=O)[C@H]1CS[C@@H]1C(N)=O (gas phase, atoms numbered as in the SMILES, hydrogens last, ±0.4 kJ/mol)**

conformer	shape	ΔE (kJ/mol)
1	C1-C2-C4-S5 -79°; C2-C4-S5-O6 42°; C4-S5-C8-C9 -179°; S10-C11-C12-N13 -6°; C11-C12-N13-H28 -2°	0.00
2	C1-C2-C4-S5 64°; C2-C4-S5-O6 25°; C4-S5-C8-C9 171°; S10-C11-C12-N13 58°; C11-C12-N13-H28 -10°	4.71
3	C1-C2-C4-S5 -68°; C2-C4-S5-O6 -52°; C4-S5-C8-C9 71°; S10-C11-C12-N13 -152°; C11-C12-N13-H28 -10°; hydrogen bond N13-H···O7 2.00 Å	6.27
4	C1-C2-C4-S5 169°; C2-C4-S5-O6 -53°; C4-S5-C8-C9 176°; S10-C11-C12-N13 56°; C11-C12-N13-H28 -13°	6.57
5	C1-C2-C4-S5 -154°; C2-C4-S5-O6 68°; C4-S5-C8-C9 -54°; S10-C11-C12-N13 -151°; C11-C12-N13-H28 -8°; hydrogen bond N13-H···O7 2.00 Å	12.85